Acidities, calculated (isolated molecules, 298.15 K, ±0.019 eV)

FC1CCC(S)C1:

ion formed: atom, deprotonation enthalpy (eV)
FC1CCC([S-])C1: S, 15.101

N#CC1CCC(C#N)C1:

N#C[C-]1CCC(C#N)C1: C, 15.772

NC(=O)C1CCC(O)C1:

[NH-]C(=O)C1CCC(O)C1: N, 15.164
NC(=O)C1CCC([O-])C1: O, 15.321
NC(=O)[C-]1CCC(O)C1: C, 16.133

NC1CCC(N)C1:

[NH-]C1CCC(N)C1: N, 17.060

NC1CCC(O)C1:

NC1CCC([O-])C1: O, 16.116
[NH-]C1CCC(O)C1: N, 16.513